# Isomers, computed (gas phase, 298.15 K, machine-learned potential, ±0.9 kJ/mol)

## C9H18O

isomer: ΔH relative to the lowest isomer listed (kJ/mol)
- CC[C@@H]1C[C@H](C(C)C)CO1: 0
- CC[C@@H]1C[C@@H](C(C)C)CO1: 1

## C13H16

- Cc1ccc([C@@H]2C[C@H]2C2CC2)cc1: 0
- Cc1ccc([C@@H]2C[C@@H]2C2CC2)cc1: 1